One bond to hydrogen stretched or pressed, calculated positions (bohr) and forces (hartree/bohr, ±0.00018). Atoms in the order of the SMILES, hydrogens last

| molecule | bond | relaxed length (bohr) | length (bohr) | force on H, away from its neighbour (hartree/bohr) | energy above the relaxed shape (hartree) |
| --- | --- | --- | --- | --- | --- |
| C=C(C)[C@@H]1CCC=C1OC(C)=O | C11–H25 | 2.049 | 2.664 | -0.0921 | 0.0382 |
| COC(=O)[C@@H]1C(=O)N[C@H]1C1CCC1 | C9–H19 | 2.060 | 1.812 | 0.1242 | 0.0135 |

## C=C(C)[C@@H]1CCC=C1OC(C)=O

26
positions, forces
C -3.457 -2.277 2.528 0.0003 0.0000 -0.0001
C -2.597 -1.280 0.375 0.0000 -0.0001 0.0005
C -2.901 -2.589 -2.120 -0.0003 0.0001 -0.0003
C -1.238 1.230 0.383 0.0001 0.0000 -0.0002
C -2.386 3.248 -1.399 -0.0002 0.0000 0.0000
C -0.684 3.370 -3.768 -0.0004 -0.0001 -0.0004
C 1.710 2.104 -2.926 0.0000 -0.0006 0.0011
C 1.388 0.989 -0.697 -0.0007 0.0008 -0.0006
O 3.159 -0.619 0.365 0.0019 -0.0020 0.0003
C 3.780 -0.237 2.828 -0.0007 0.0050 0.0081
C 5.451 -2.325 3.749 0.0176 0.0109 0.0727
O 3.078 1.548 4.039 -0.0001 -0.0008 -0.0021
H -3.202 -1.315 4.314 0.0000 0.0001 -0.0001
H -4.433 -4.072 2.550 -0.0002 -0.0001 0.0000
H -3.948 -4.346 -1.911 0.0002 0.0002 0.0000
H -1.062 -3.010 -2.951 0.0001 -0.0001 -0.0001
H -3.909 -1.391 -3.465 0.0000 -0.0002 0.0001
H -1.168 1.920 2.317 0.0000 0.0000 0.0002
H -2.340 5.065 -0.436 0.0000 0.0000 0.0001
H -4.351 2.836 -1.852 0.0003 0.0001 0.0000
H -1.511 2.351 -5.363 0.0002 0.0001 0.0001
H -0.378 5.307 -4.394 0.0001 0.0001 0.0001
H 3.427 2.016 -4.023 0.0004 0.0000 -0.0003
H 4.489 -4.127 3.519 0.0005 -0.0002 0.0051
H 6.051 -1.913 6.312 -0.0208 -0.0140 -0.0886
H 7.167 -2.383 2.619 0.0021 0.0009 0.0044

## COC(=O)[C@@H]1C(=O)N[C@H]1C1CCC1

26
positions, forces
C -1.034 8.134 2.409 0.0001 0.0006 -0.0001
O -1.246 5.437 2.507 0.0000 -0.0006 -0.0003
C 0.295 4.209 0.925 -0.0006 -0.0006 0.0010
O 1.696 5.234 -0.548 0.0005 -0.0001 -0.0008
C 0.102 1.405 1.289 -0.0007 -0.0004 0.0009
C 2.302 0.322 2.910 -0.0001 -0.0010 -0.0012
O 3.096 0.698 4.997 0.0002 0.0004 0.0008
N 3.026 -1.227 0.980 0.0001 -0.0002 0.0021
C 1.176 -0.254 -0.861 -0.0520 -0.0656 0.0847
C -0.580 -2.202 -1.970 -0.0014 -0.0013 0.0012
C -1.980 -4.070 -0.216 0.0003 0.0002 0.0001
C -1.584 -6.128 -2.247 0.0002 -0.0001 -0.0004
C 0.574 -4.504 -3.350 -0.0003 0.0003 -0.0007
H -2.427 8.842 3.731 0.0000 0.0000 0.0001
H 0.856 8.713 2.965 -0.0001 -0.0001 -0.0001
H -1.420 8.810 0.509 0.0000 0.0000 0.0001
H -1.748 0.856 1.989 -0.0003 -0.0001 0.0003
H 4.658 -2.177 0.757 0.0002 -0.0001 -0.0001
H 1.960 0.753 -2.147 0.0539 0.0689 -0.0881
H -1.926 -1.243 -3.206 -0.0001 0.0001 -0.0002
H -3.906 -3.616 0.337 -0.0002 0.0001 0.0001
H -0.858 -4.463 1.467 -0.0001 0.0001 -0.0001
H -1.122 -8.025 -1.610 -0.0001 -0.0002 0.0001
H -3.180 -6.220 -3.541 0.0000 0.0000 0.0001
H 2.382 -5.023 -2.509 0.0004 -0.0002 0.0002
H 0.785 -4.402 -5.393 -0.0001 -0.0002 0.0004